Bond dissociation enthalpy by substituent (computed, gas phase, 298.15 K, from a machine-learned potential, ±0.018 eV):

{"substituent": "tert-butyl", "molecule": "CC(C)(C)NC(N)=O", "product": "CC(C)(C)N[C]=O + [NH2]", "bond_dissociation_enthalpy_ev": 4.129}
{"substituent": "isopropenyl", "molecule": "C=C(C)NC(N)=O", "product": "C=C(C)N[C]=O + [NH2]", "bond_dissociation_enthalpy_ev": 4.136}
{"substituent": "cyclobutyl", "molecule": "NC(=O)NC1CCC1", "product": "[NH2] + O=[C]NC1CCC1", "bond_dissociation_enthalpy_ev": 4.149}
{"substituent": "phenyl", "molecule": "NC(=O)Nc1ccccc1", "product": "[NH2] + O=[C]Nc1ccccc1", "bond_dissociation_enthalpy_ev": 4.164}
{"substituent": "4-methylphenyl", "molecule": "Cc1ccc(NC(N)=O)cc1", "product": "Cc1ccc(N[C]=O)cc1 + [NH2]", "bond_dissociation_enthalpy_ev": 4.164}
{"substituent": "4-methoxyphenyl", "molecule": "COc1ccc(NC(N)=O)cc1", "product": "COc1ccc(N[C]=O)cc1 + [NH2]", "bond_dissociation_enthalpy_ev": 4.170}
{"substituent": "4-fluorophenyl", "molecule": "NC(=O)Nc1ccc(F)cc1", "product": "[NH2] + O=[C]Nc1ccc(F)cc1", "bond_dissociation_enthalpy_ev": 4.175}
{"substituent": "dimethylphosphino", "molecule": "CP(C)NC(N)=O", "product": "CP(C)N[C]=O + [NH2]", "bond_dissociation_enthalpy_ev": 4.186}
{"substituent": "ethyl", "molecule": "CCNC(N)=O", "product": "CCN[C]=O + [NH2]", "bond_dissociation_enthalpy_ev": 4.187}
{"substituent": "4-(trifluoromethyl)phenyl", "molecule": "NC(=O)Nc1ccc(C(F)(F)F)cc1", "product": "[NH2] + O=[C]Nc1ccc(C(F)(F)F)cc1", "bond_dissociation_enthalpy_ev": 4.202}
{"substituent": "benzyl", "molecule": "NC(=O)NCc1ccccc1", "product": "[NH2] + O=[C]NCc1ccccc1", "bond_dissociation_enthalpy_ev": 4.204}
{"substituent": "trimethylsilyl", "molecule": "C[Si](C)(C)NC(N)=O", "product": "C[Si](C)(C)N[C]=O + [NH2]", "bond_dissociation_enthalpy_ev": 4.207}
{"substituent": "aminomethyl", "molecule": "NCNC(N)=O", "product": "NCN[C]=O + [NH2]", "bond_dissociation_enthalpy_ev": 4.209}
{"substituent": "amino", "molecule": "NNC(N)=O", "product": "NN[C]=O + [NH2]", "bond_dissociation_enthalpy_ev": 4.212}
{"substituent": "4-nitrophenyl", "molecule": "NC(=O)Nc1ccc([N+](=O)[O-])cc1", "product": "[NH2] + O=[C]Nc1ccc([N+](=O)[O-])cc1", "bond_dissociation_enthalpy_ev": 4.225}
{"substituent": "2-oxopropyl", "molecule": "CC(=O)CNC(N)=O", "product": "CC(=O)CN[C]=O + [NH2]", "bond_dissociation_enthalpy_ev": 4.227}
{"substituent": "2-hydroxyethyl", "molecule": "NC(=O)NCCO", "product": "[NH2] + O=[C]NCCO", "bond_dissociation_enthalpy_ev": 4.230}
{"substituent": "methoxymethyl", "molecule": "COCNC(N)=O", "product": "COCN[C]=O + [NH2]", "bond_dissociation_enthalpy_ev": 4.232}
{"substituent": "cyclopropyl", "molecule": "NC(=O)NC1CC1", "product": "[NH2] + O=[C]NC1CC1", "bond_dissociation_enthalpy_ev": 4.238}
{"substituent": "2-furyl", "molecule": "NC(=O)Nc1ccco1", "product": "[NH2] + O=[C]Nc1ccco1", "bond_dissociation_enthalpy_ev": 4.254}
{"substituent": "2-thienyl", "molecule": "NC(=O)Nc1cccs1", "product": "[NH2] + O=[C]Nc1cccs1", "bond_dissociation_enthalpy_ev": 4.260}
{"substituent": "acetoxy", "molecule": "CC(=O)ONC(N)=O", "product": "CC(=O)ON[C]=O + [NH2]", "bond_dissociation_enthalpy_ev": 4.262}
{"substituent": "oxiranyl", "molecule": "NC(=O)NC1CO1", "product": "[NH2] + O=[C]NC1CO1", "bond_dissociation_enthalpy_ev": 4.264}
{"substituent": "fluoromethyl", "molecule": "NC(=O)NCF", "product": "[NH2] + O=[C]NCF", "bond_dissociation_enthalpy_ev": 4.269}
{"substituent": "cyanomethyl", "molecule": "N#CCNC(N)=O", "product": "N#CCN[C]=O + [NH2]", "bond_dissociation_enthalpy_ev": 4.273}
{"substituent": "methylsulfinyl", "molecule": "CS(=O)NC(N)=O", "product": "CS(=O)N[C]=O + [NH2]", "bond_dissociation_enthalpy_ev": 4.282}
{"substituent": "mercapto", "molecule": "NC(=O)NS", "product": "[NH2] + O=[C]NS", "bond_dissociation_enthalpy_ev": 4.283}
{"substituent": "difluoromethyl", "molecule": "NC(=O)NC(F)F", "product": "[NH2] + O=[C]NC(F)F", "bond_dissociation_enthalpy_ev": 4.289}
{"substituent": "methoxy", "molecule": "CONC(N)=O", "product": "CON[C]=O + [NH2]", "bond_dissociation_enthalpy_ev": 4.308}
{"substituent": "acetamido", "molecule": "CC(=O)NNC(N)=O", "product": "CC(=O)NN[C]=O + [NH2]", "bond_dissociation_enthalpy_ev": 4.316}
{"substituent": "trifluoromethyl", "molecule": "NC(=O)NC(F)(F)F", "product": "[NH2] + O=[C]NC(F)(F)F", "bond_dissociation_enthalpy_ev": 4.347}
{"substituent": "phenoxy", "molecule": "NC(=O)NOc1ccccc1", "product": "[NH2] + O=[C]NOc1ccccc1", "bond_dissociation_enthalpy_ev": 4.357}
{"substituent": "dihydroxyboryl", "molecule": "NC(=O)NB(O)O", "product": "[NH2] + O=[C]NB(O)O", "bond_dissociation_enthalpy_ev": 4.359}
{"substituent": "trifluoromethoxy", "molecule": "NC(=O)NOC(F)(F)F", "product": "[NH2] + O=[C]NOC(F)(F)F", "bond_dissociation_enthalpy_ev": 4.372}
{"substituent": "propynyl", "molecule": "CC#CNC(N)=O", "product": "CC#CN[C]=O + [NH2]", "bond_dissociation_enthalpy_ev": 4.409}
{"substituent": "ethynyl", "molecule": "C#CNC(N)=O", "product": "C#CN[C]=O + [NH2]", "bond_dissociation_enthalpy_ev": 4.440}
{"substituent": "methylsulfonyl", "molecule": "CS(=O)(=O)NC(N)=O", "product": "CS(=O)(=O)N[C]=O + [NH2]", "bond_dissociation_enthalpy_ev": 4.446}
{"substituent": "acetyl", "molecule": "CC(=O)NC(N)=O", "product": "CC(=O)N[C]=O + [NH2]", "bond_dissociation_enthalpy_ev": 4.455}
{"substituent": "cyano", "molecule": "N#CNC(N)=O", "product": "N#CN[C]=O + [NH2]", "bond_dissociation_enthalpy_ev": 4.516}
{"substituent": "carboxy", "molecule": "NC(=O)NC(=O)O", "product": "[NH2] + O=[C]NC(=O)O", "bond_dissociation_enthalpy_ev": 4.562}